## Computed isomers (gas phase, 298.15 K)

### C13H27N5O3 (±0.3 kcal/mol)

| isomer | ΔH relative to the lowest isomer listed (kcal/mol) |
| --- | --- |
| COC(=O)[C@H]1N[C@@H](NCN2CCCC[C@H]2O)CC[C@H]1NN | 0.0 |
| COC(=O)[C@H]1N[C@H](NCN2CCCC[C@H]2O)CC[C@H]1NN | 0.2 |
| COC(=O)[C@H]1N[C@H](NCN2CCCC[C@@H]2O)CC[C@@H]1NN | 1.4 |

### C12H14BrN (±0.6 kcal/mol)

| isomer | ΔH relative to the lowest isomer listed (kcal/mol) |
| --- | --- |
| CC(C)(C)c1cc2cccc(Br)c2[nH]1 | 0.0 |
| CC(C)(C)c1c[nH]c2cc(Br)ccc12 | 3.6 |
| Cc1ccc(C(C)C)c2[nH]cc(Br)c12 | 5.8 |
| CC(C)(C)c1ccc2c(Br)c[nH]c2c1 | 6.4 |
| CC(C)(C)c1cccc2cc(Br)[nH]c12 | 7.2 |
| N#CCC[C@H](CBr)Cc1ccccc1 | 11.7 |
| N#CC[C@H](Br)CCCc1ccccc1 | 13.1 |
| CC#CCC[C@H](Br)c1ccc(N)cc1 | 41.3 |

### C13H13ClN6O3S (±1 kcal/mol)

| isomer | ΔH relative to the lowest isomer listed (kcal/mol) |
| --- | --- |
| O=C(Nc1nnon1)[C@H](Cl)[C@H](/C=N\O)Nc1cccc2c1SCC2 | 0.0 |
| O/N=C\[C@H]1C[C@H](/N=N/COc2nc(NO)sc2Cl)c2ccncc21 | 30.3 |

### C11H19BFN5O3S (±0.3 kcal/mol)

| isomer | ΔH relative to the lowest isomer listed (kcal/mol) |
| --- | --- |
| OCC[C@]1(B(O)O)CN[C@@H]2C[C@](F)(CSc3nn[nH]n3)C[C@@H]21 | 0.0 |
| OCC[C@]1(B(O)O)CN[C@H]2C[C@](F)(CSc3nn[nH]n3)C[C@H]21 | 3.4 |

### C5H10BrNO (±0.18 kcal/mol)

| isomer | ΔH relative to the lowest isomer listed (kcal/mol) |
| --- | --- |
| O[C@H]1CCC[C@@H](Br)N1 | 0.0 |
| O[C@H]1CCC[C@H](Br)N1 | 0.5 |

### C4H6N2O (±0.3 kcal/mol)

| isomer | ΔH relative to the lowest isomer listed (kcal/mol) |
| --- | --- |
| Cc1c[nH]c(O)n1 | 0.0 |
| Cc1cc(O)n[nH]1 | 13.6 |
| Cc1cc(O)[nH]n1 | 17.1 |
| NCc1cocn1 | 18.8 |
| C=C[C@H](N)OC#N | 38.7 |
| N#CN1CCCO1 | 67.7 |